Computed proton affinities of O=CCC(O)[SiH3] (gas phase, 298.15 K, machine-learned potential, ±0.4 kcal/mol)

ion formed: atom; proton affinity (kcal/mol)
OC([SiH3])CC=[OH+]: O; 198.3
O=CCC([OH2+])[SiH3]: O; 197.6